Conformers, calculated (gas phase, atoms numbered as in the SMILES, hydrogens last, from a machine-learned potential, ±0.4 kJ/mol)

O=NCCCF

| conformer | shape | ΔE (kJ/mol) |
| --- | --- | --- |
| 1 | O1-N2-C3-C4 1°; N2-C3-C4-C5 -178°; C3-C4-C5-F6 -60° | 0.0 |
| 2 | O1-N2-C3-C4 -121°; N2-C3-C4-C5 -175°; C3-C4-C5-F6 61° | 1.2 |
| 3 | O1-N2-C3-C4 -124°; N2-C3-C4-C5 73°; C3-C4-C5-F6 63° | 1.3 |
| 4 | O1-N2-C3-C4 -135°; N2-C3-C4-C5 -69°; C3-C4-C5-F6 -63° | 1.3 |
| 5 | O1-N2-C3-C4 0°; N2-C3-C4-C5 180°; C3-C4-C5-F6 -180° | 4.2 |

12
O=NCCCF conformer 1, 0.0 kJ/mol
O 2.295 -0.210 -1.381
N 1.699 0.839 -1.354
C 0.443 0.802 -0.562
C 0.124 -0.518 0.103
C -1.193 -0.459 0.835
F -1.139 0.519 1.823
H -0.331 1.112 -1.269
H 0.542 1.617 0.157
H 0.073 -1.312 -0.643
H 0.917 -0.789 0.799
H -2.014 -0.197 0.167
H -1.417 -1.404 1.325

12
O=NCCCF conformer 2, 1.2 kJ/mol
O -2.755 -1.006 0.835
N -2.068 -0.803 -0.137
C -0.618 -0.779 0.159
C -0.071 0.581 -0.249
C 1.427 0.650 -0.090
F 2.028 -0.302 -0.903
H -0.173 -1.556 -0.463
H -0.459 -0.996 1.216
H -0.337 0.787 -1.286
H -0.519 1.361 0.370
H 1.810 1.624 -0.387
H 1.734 0.440 0.935

12
O=NCCCF conformer 3, 1.3 kJ/mol
O -2.038 0.250 -1.596
N -1.559 -0.597 -0.882
C -1.060 -0.073 0.413
C 0.404 -0.462 0.555
C 1.304 0.336 -0.359
F 1.244 1.679 -0.008
H -1.656 -0.580 1.173
H -1.218 1.004 0.462
H 0.721 -0.312 1.586
H 0.521 -1.522 0.323
H 2.341 0.018 -0.266
H 0.997 0.258 -1.402

12
O=NCCCF conformer 4, 1.3 kJ/mol
O -1.230 -0.384 2.609
N -1.091 0.024 1.481
C -0.212 -0.832 0.650
C 0.751 0.055 -0.126
C 0.063 0.872 -1.193
F -0.494 0.015 -2.137
H -0.878 -1.349 -0.044
H 0.290 -1.556 1.290
H 1.264 0.734 0.558
H 1.511 -0.570 -0.593
H -0.746 1.473 -0.782
H 0.770 1.516 -1.713

CC/C=C/[C@H](O)CCO

| conformer | shape | ΔE (kJ/mol) |
| --- | --- | --- |
| 1 | C1-C2-C3-C4 -1°; C3-C4-C5-O6 -117°; C4-C5-O6-H18 53°; C4-C5-C7-C8 179°; C5-C7-C8-O9 -74°; hydrogen bond O9-H···O6 1.99 Å | 0.0 |
| 2 | C1-C2-C3-C4 -116°; C3-C4-C5-O6 3°; C4-C5-O6-H18 -85°; C4-C5-C7-C8 58°; C5-C7-C8-O9 63°; hydrogen bond O6-H···O9 1.94 Å | 4.6 |
| 3 | C1-C2-C3-C4 120°; C3-C4-C5-O6 2°; C4-C5-O6-H18 -86°; C4-C5-C7-C8 58°; C5-C7-C8-O9 63°; hydrogen bond O6-H···O9 1.95 Å | 4.8 |
| 4 | C1-C2-C3-C4 -117°; C3-C4-C5-O6 2°; C4-C5-O6-H18 -81°; C4-C5-C7-C8 62°; C5-C7-C8-O9 62°; hydrogen bond O6-H···O9 1.98 Å | 5.9 |
| 5 | C1-C2-C3-C4 -119°; C3-C4-C5-O6 -123°; C4-C5-O6-H18 -165°; C4-C5-C7-C8 -175°; C5-C7-C8-O9 -63°; hydrogen bond O6-H···O9 1.98 Å | 6.2 |

CC/C=C\[C@H](O)CCO

| conformer | shape | ΔE (kJ/mol) |
| --- | --- | --- |
| 1 | C1-C2-C3-C4 -111°; C3-C4-C5-O6 -118°; C4-C5-O6-H18 52°; C4-C5-C7-C8 178°; C5-C7-C8-O9 -74°; hydrogen bond O9-H···O6 1.99 Å | 0.0 |
| 2 | C1-C2-C3-C4 -113°; C3-C4-C5-O6 -127°; C4-C5-O6-H18 48°; C4-C5-C7-C8 62°; C5-C7-C8-O9 71°; hydrogen bond O9-H···O6 1.98 Å | 4.1 |
| 3 | C1-C2-C3-C4 -111°; C3-C4-C5-O6 -128°; C4-C5-O6-H18 54°; C4-C5-C7-C8 -65°; C5-C7-C8-O9 -59° | 4.2 |
| 4 | C1-C2-C3-C4 -113°; C3-C4-C5-O6 -141°; C4-C5-O6-H18 -167°; C4-C5-C7-C8 -176°; C5-C7-C8-O9 -62°; hydrogen bond O6-H···O9 1.99 Å | 5.4 |
| 5 | C1-C2-C3-C4 -114°; C3-C4-C5-O6 43°; C4-C5-O6-H18 50°; C4-C5-C7-C8 -178°; C5-C7-C8-O9 -74°; hydrogen bond O9-H···O6 1.99 Å | 6.2 |

Oc1cncc(S)c1

| conformer | shape | ΔE (kJ/mol) |
| --- | --- | --- |
| 1 | H9-O1-C2-C3 -1°; C5-C6-S7-H12 -1° | 0.0 |
| 2 | H9-O1-C2-C3 180°; C5-C6-S7-H12 0° | 2.2 |

13
Oc1cncc(S)c1 conformer 1, 0.0 kJ/mol
O 1.527 1.497 -1.543
C 0.612 0.772 -0.846
C -0.735 0.724 -1.192
N -1.629 0.011 -0.510
C -1.210 -0.682 0.545
C 0.122 -0.692 0.967
S 0.667 -1.613 2.363
C 1.053 0.053 0.254
H 1.090 1.928 -2.281
H -1.102 1.279 -2.049
H -1.960 -1.253 1.077
H -0.533 -2.106 2.683
H 2.097 0.083 0.532

13
Oc1cncc(S)c1 conformer 2, 2.2 kJ/mol
O 1.959 -1.751 0.458
C 0.883 -0.926 0.357
C -0.139 -1.083 1.293
N -1.233 -0.330 1.286
C -1.356 0.609 0.348
C -0.388 0.836 -0.627
S -0.553 2.073 -1.868
C 0.761 0.048 -0.620
H 2.584 -1.548 -0.240
H -0.051 -1.841 2.059
H -2.260 1.203 0.374
H -1.747 2.517 -1.463
H 1.540 0.194 -1.358